Heats of reaction (computed, gas phase, 298.15 K, ±0.8 kcal/mol):

reaction: reaction enthalpy (kcal/mol)
CC(=O)COC(=O)c1cccc(C#N)c1 + O (water) ⇌ CC(=O)COC(=O)c1cccc(C(N)=O)c1: -18.5
CC(=O)COC(=O)c1cccc(C#N)c1 + [H][H] (hydrogen) ⇌ CC(O)COC(=O)c1cccc(C#N)c1: -16.1
O=C(C[N+](=O)[O-])NCC(F)(F)F + C (methane) ⇌ CCNC(=O)C[N+](=O)[O-] + FC(F)F (fluoroform): 5.9
O=C(C[N+](=O)[O-])NCC(F)(F)F + O (water) ⇌ NCC(F)(F)F + O=C(O)C[N+](=O)[O-]: 6.4
CC(=O)Oc1cc(C(=O)O)no1 + ClCl (chlorine) ⇌ O=C(CCl)Oc1cc(C(=O)O)no1 + Cl (hydrogen chloride): -21.2
CC(=O)Oc1cc(C(=O)O)no1 + CO (methanol) ⇌ COC(=O)c1cc(OC(C)=O)on1 + O (water): -5.1
CN(C)c1cccc(CCC(F)(F)F)c1 + C (methane) ⇌ CCCc1cccc(N(C)C)c1 + FC(F)F (fluoroform): 10.4
CN(C)c1cccc(CCC(F)(F)F)c1 + ClCl (chlorine) ⇌ CN(C)c1cccc(CC(Cl)C(F)(F)F)c1 + Cl (hydrogen chloride): -25.4
CSC1COC(C(C)C)C1 + OO (hydrogen peroxide) ⇌ CC(C)C1CC(S(C)=O)CO1 + O (water): -53.0
CSC1COC(C(C)C)C1 + ClCl (chlorine) ⇌ CSC1COC(C(C)(C)Cl)C1 + Cl (hydrogen chloride): -32.8
COC(=O)c1ccc2cc(F)oc2c1 + ClCl (chlorine) ⇌ O=C(OCCl)c1ccc2cc(F)oc2c1 + Cl (hydrogen chloride): -28.1
COC(=O)c1ccc2cc(F)oc2c1 + ClCl (chlorine) ⇌ COC(=O)c1ccc2c(Cl)c(F)oc2c1 + Cl (hydrogen chloride): -24.2
CC(C)c1cc2cccc(S(C)(=O)=O)c2[nH]1 + ClCl (chlorine) ⇌ CC(C)c1cc2cc(Cl)cc(S(C)(=O)=O)c2[nH]1 + Cl (hydrogen chloride): -28.4
CC(C)c1cc2cccc(S(C)(=O)=O)c2[nH]1 + ClCl (chlorine) ⇌ CC(C)c1cc2c(Cl)ccc(S(C)(=O)=O)c2[nH]1 + Cl (hydrogen chloride): -30.0